# Calculated tautomers (isolated molecules, 298.15 K, machine-learned potential, ±0.4 kcal/mol)

tautomer A: tautomer B; ΔH (A to B) (kcal/mol); ΔG (A to B) (kcal/mol); B at equilibrium (%)
CC(=O)C=CC(F)F: C=C(O)C=CC(F)F; 8.7; 9.2; <1